**Heats of reaction, computed (isolated molecules, 298.15 K, ±0.8 kcal/mol)**

reaction: ΔH (kcal/mol) | ΔG (kcal/mol)
C=C(C)CC(=O)C=C(O)Oc1ccccc1 + bromine, BrBr ⇌ CC(Br)(CBr)CC(=O)C=C(O)Oc1ccccc1: -28.5 | -15.5
C=C(C)CC(=O)C=C(O)Oc1ccccc1 + nitric acid, O[N+](=O)[O-] ⇌ C=C(C)CC(=O)C=C(O)Oc1ccccc1[N+](=O)[O-] + water, O: -24.9 | -22.9
C=C(C)CC(=O)C=CO + methane, C ⇌ C=CCC(=O)C=CO + ethane, CC: 6.8 | 5.8
C=C(C)CC(=O)C=CO + water, O ⇌ C=C(C)CC(=O)C(O)CO: 3.8 | 14.8